## Tautomeric equilibria (computed, isolated molecules, 298.15 K, ±2 kJ/mol)

{"tautomer_a": "O=CCOC[SiH3]", "tautomer_b": "OC=COC[SiH3]", "delta_h_a_to_b_kj_per_mol": 20.5, "delta_g_a_to_b_kj_per_mol": 22.3}
{"tautomer_a": "C=C(C)CC(=O)C=CN(C)C", "tautomer_b": "C=C(C)C=C(O)C=CN(C)C", "delta_h_a_to_b_kj_per_mol": 37.7, "delta_g_a_to_b_kj_per_mol": 41.1}
{"tautomer_a": "C=C(C)CC(=O)C=CN(C)C", "tautomer_b": "CC(C)=CC(=O)C=CN(C)C", "delta_h_a_to_b_kj_per_mol": -8.9, "delta_g_a_to_b_kj_per_mol": -10.4}
{"tautomer_a": "NC(=O)c1ccc(C=O)s1", "tautomer_b": "N=C(O)c1ccc(C=O)s1", "delta_h_a_to_b_kj_per_mol": 48.0, "delta_g_a_to_b_kj_per_mol": 50.7}
{"tautomer_a": "CC(=O)Nc1cnc(C(C)C)cn1", "tautomer_b": "C=C(O)N=c1cnc(C(C)C)c[nH]1", "delta_h_a_to_b_kj_per_mol": 141.3, "delta_g_a_to_b_kj_per_mol": 145.7}
{"tautomer_a": "CC(=O)Nc1cnc(C(C)C)cn1", "tautomer_b": "C=C(O)NC1=CNC(=C(C)C)C=N1", "delta_h_a_to_b_kj_per_mol": 207.8, "delta_g_a_to_b_kj_per_mol": 206.8}
{"tautomer_a": "CC(=O)Nc1cnc(C(C)C)cn1", "tautomer_b": "C=C(O)Nc1cnc(C(C)C)cn1", "delta_h_a_to_b_kj_per_mol": 90.8, "delta_g_a_to_b_kj_per_mol": 94.3}
{"tautomer_a": "CC(=O)Nc1cnc(C(C)C)cn1", "tautomer_b": "CC(=O)NC1=CNC(=C(C)C)C=N1", "delta_h_a_to_b_kj_per_mol": 97.1, "delta_g_a_to_b_kj_per_mol": 93.0}
{"tautomer_a": "C#Cc1cc(O)[nH]n1", "tautomer_b": "C#CC1=NN=C(O)C1", "delta_h_a_to_b_kj_per_mol": 48.2, "delta_g_a_to_b_kj_per_mol": 49.0}
{"tautomer_a": "C#Cc1cc(O)[nH]n1", "tautomer_b": "C#CC1=NNC(=O)C1", "delta_h_a_to_b_kj_per_mol": -10.4, "delta_g_a_to_b_kj_per_mol": -11.1}
{"tautomer_a": "C#Cc1cc(O)[nH]n1", "tautomer_b": "C#Cc1cc(=O)[nH][nH]1", "delta_h_a_to_b_kj_per_mol": 14.5, "delta_g_a_to_b_kj_per_mol": 16.0}
{"tautomer_a": "C#Cc1cc(O)[nH]n1", "tautomer_b": "C#Cc1cc(O)n[nH]1", "delta_h_a_to_b_kj_per_mol": -18.4, "delta_g_a_to_b_kj_per_mol": -17.5}
{"tautomer_a": "N#CC1CCCC(C(N)=O)N1", "tautomer_b": "N#CC1CCCC(C(=N)O)N1", "delta_h_a_to_b_kj_per_mol": 46.5, "delta_g_a_to_b_kj_per_mol": 48.0}
{"tautomer_a": "N#CC1CCCC(C(N)=O)N1", "tautomer_b": "N#CC1CCCC(=C(N)O)N1", "delta_h_a_to_b_kj_per_mol": 94.2, "delta_g_a_to_b_kj_per_mol": 93.8}
{"tautomer_a": "CC(C)(C)C1CC(CO)OC1=O", "tautomer_b": "CC(C)(C)C1=C(O)OC(CO)C1", "delta_h_a_to_b_kj_per_mol": 105.8, "delta_g_a_to_b_kj_per_mol": 103.3}
{"tautomer_a": "CC(=O)c1cnnc(C(=O)O)c1", "tautomer_b": "C=C(O)c1cnnc(C(=O)O)c1", "delta_h_a_to_b_kj_per_mol": 40.6, "delta_g_a_to_b_kj_per_mol": 42.4}